Computed reaction enthalpies from bond strengths (gas phase, 298.15 K, bond dissociation enthalpies in kJ/mol, ±2 kJ/mol)

CC(=O)C=CP(C)C + hydrogen bromide, Br -> CP(C)C=CBr + acetaldehyde, CC=O: ΔH 55.5 kJ/mol
  broken: C-C in CC(=O)C=CP(C)C 396.9, Br-H in hydrogen bromide, Br 364.7
  formed: C-Br in CP(C)C=CBr 333.2, C-H in acetaldehyde, CC=O 372.9

CC=CC(=O)CBr + water, O -> CC=CC(=O)CO + hydrogen bromide, Br: ΔH 15.5 kJ/mol
  broken: C-Br in CC=CC(=O)CBr 261.5, O-H in water, O 496.4
  formed: C-O in CC=CC(=O)CO 377.7, Br-H in hydrogen bromide, Br 364.7

CC=CC(=O)CCl + chloromethane, CCl -> CC=CC(=O)CC + chlorine, ClCl: ΔH 72.1 kJ/mol
  broken: C-Cl in CC=CC(=O)CCl 316.6, C-Cl in chloromethane, CCl 349.7
  formed: C-C in CC=CC(=O)CC 352.2, Cl-Cl in chlorine, ClCl 242.0

CC=CC(=O)CO + chlorine, ClCl -> O=C(Cl)CO + CC=CCl: ΔH -94.6 kJ/mol
  broken: C-C in CC=CC(=O)CO 418.8, Cl-Cl in chlorine, ClCl 242.0
  formed: C-Cl in O=C(Cl)CO 354.9, C-Cl in CC=CCl 400.5